## Computed geometry and vibrations (isolated molecules, Å, at the energy minimum)

### CCCNC(=O)[C@@H](N)CO, C6H14N2O2

24
CCCNC(=O)[C@@H](N)CO
C 0.4834 2.8568 0.6867
C -0.0370 1.8713 1.7222
C -1.2778 1.1227 1.2521
N -1.0341 0.3078 0.0785
C -0.5451 -0.9401 0.1707
O -0.3231 -1.5102 1.2336
C -0.3025 -1.6323 -1.1735
N 0.0824 -0.6425 -2.1779
C 0.7051 -2.7552 -0.9736
O 1.9284 -2.2508 -0.4689
H 0.7651 2.3463 -0.2344
H 1.3621 3.3858 1.0512
H -0.2755 3.6010 0.4403
H 0.7330 1.1401 1.9722
H -0.2876 2.3972 2.6456
H -1.6352 0.4601 2.0375
H -2.0734 1.8279 1.0090
H -1.0376 0.7051 -0.8472
H -1.2591 -2.0665 -1.4775
H -0.0090 -1.0377 -3.1040
H 1.0651 -0.4249 -2.0500
H 0.9270 -3.2142 -1.9364
H 0.2895 -3.5135 -0.3095
H 1.7561 -2.0343 0.4531

Harmonic vibrations (cm^-1): 29, 57, 66, 105, 132, 200, 236, 246, 289, 304, 353, 374, 444, 509, 527, 586, 605, 670, 766, 806, 841, 883, 888, 939, 950, 992, 1020, 1094, 1116, 1124, 1145, 1176, 1190, 1246, 1259, 1290, 1321, 1340, 1384, 1397, 1402, 1405, 1423, 1432, 1484, 1494, 1499, 1509, 1516, 1573, 1663, 1724, 3033, 3042, 3043, 3055, 3057, 3085, 3107, 3109, 3119, 3122, 3486, 3579, 3604, 3794
Zero-point energy: 5.781 eV
Entropy at 298.15 K (vibrations below 60 cm^-1 counted as 60): 445.6 J/(mol K)
Rotational constants (GHz): 2.101, 0.744, 0.712

### CS(=O)(=O)[C@@]12CCN[C@@H]1CO[C@@H]2NN, C7H15N3O3S

29
CS(=O)(=O)[C@@]12CCN[C@@H]1CO[C@@H]2NN
C -2.6242 0.2149 -1.2095
S -1.8023 0.9586 0.1626
O -1.7734 2.3807 -0.0445
O -2.3794 0.4347 1.3694
C -0.1203 0.3717 0.0611
C 0.5651 0.8043 -1.2443
C 1.9330 1.3230 -0.7795
N 1.6867 1.9498 0.5184
C 0.7168 1.0911 1.1843
C 1.3659 -0.0905 1.9176
O 1.2959 -1.2045 1.0350
C 0.0040 -1.1151 0.4338
N -0.1362 -2.0312 -0.6487
N -0.0465 -3.4003 -0.2471
H -2.4994 -0.8630 -1.1499
H -3.6692 0.5004 -1.1136
H -2.2057 0.6061 -2.1324
H 0.6234 0.0071 -1.9826
H 0.0053 1.6300 -1.6851
H 2.6267 0.4931 -0.6451
H 2.3766 2.0347 -1.4714
H 1.2496 2.8505 0.3632
H 0.1051 1.6809 1.8631
H 2.4090 0.1050 2.1464
H 0.8156 -0.3119 2.8368
H -0.7563 -1.3602 1.1832
H 0.6040 -1.8880 -1.3218
H 0.5946 -3.4869 0.5348
H -0.9643 -3.6846 0.0660

Harmonic vibrations (cm^-1): 36, 67, 99, 141, 166, 185, 197, 214, 230, 252, 293, 315, 332, 352, 387, 438, 452, 513, 549, 562, 591, 628, 747, 772, 792, 838, 858, 858, 890, 938, 952, 960, 978, 979, 1007, 1022, 1041, 1057, 1090, 1110, 1154, 1170, 1175, 1209, 1219, 1244, 1259, 1265, 1282, 1325, 1328, 1354, 1358, 1368, 1369, 1385, 1397, 1410, 1454, 1466, 1483, 1494, 1510, 1513, 1535, 1679, 3024, 3028, 3061, 3063, 3066, 3116, 3120, 3131, 3142, 3169, 3176, 3464, 3514, 3540, 3576
Zero-point energy: 6.663 eV
Entropy at 298.15 K (vibrations below 60 cm^-1 counted as 60): 479.0 J/(mol K)
Rotational constants (GHz): 0.777, 0.666, 0.487

### CS(=O)(=O)[C@@]12CCN[C@H]1CO[C@H]2NN, C7H15N3O3S

29
CS(=O)(=O)[C@@]12CCN[C@H]1CO[C@H]2NN
C 1.8063 -0.7223 1.7405
S 0.6557 0.5352 1.2722
O -0.2105 0.7706 2.3975
O 1.4050 1.6421 0.7442
C -0.3206 -0.2352 -0.0372
C -1.1914 -1.3190 0.6055
C -2.4852 -0.5332 1.0457
N -2.4106 0.8473 0.5030
C -1.4558 0.6696 -0.5605
C -0.7313 1.6991 -1.3906
O 0.2536 0.8670 -2.0423
C 0.4243 -0.3977 -1.3744
N 1.8085 -0.8181 -1.4075
N 2.8085 0.2007 -1.4478
H 2.5104 -0.2182 2.3994
H 1.2867 -1.5089 2.2772
H 2.2938 -1.1091 0.8481
H -0.7280 -1.8321 1.4439
H -1.4340 -2.0668 -0.1499
H -3.3646 -1.0276 0.6368
H -2.5796 -0.4931 2.1264
H -2.0081 1.4367 1.2216
H -1.9548 0.0258 -1.2969
H -1.3529 2.1461 -2.1617
H -0.2369 2.4713 -0.8034
H -0.1260 -1.1741 -1.9188
H 1.9520 -1.3798 -2.2318
H 2.9636 0.5214 -0.5023
H 2.4219 1.0023 -1.9369

Harmonic vibrations (cm^-1): 88, 101, 146, 166, 181, 197, 212, 231, 257, 264, 269, 315, 325, 341, 385, 417, 469, 498, 546, 585, 609, 652, 667, 736, 769, 787, 816, 900, 902, 944, 948, 963, 980, 991, 1003, 1016, 1034, 1081, 1095, 1128, 1141, 1165, 1191, 1200, 1228, 1244, 1255, 1279, 1290, 1305, 1344, 1345, 1353, 1358, 1371, 1374, 1430, 1438, 1454, 1483, 1492, 1502, 1509, 1533, 1536, 1715, 2978, 2998, 3054, 3063, 3076, 3076, 3128, 3136, 3148, 3161, 3180, 3476, 3522, 3567, 3579
Zero-point energy: 6.676 eV
Entropy at 298.15 K (vibrations below 60 cm^-1 counted as 60): 464.9 J/(mol K)
Rotational constants (GHz): 0.908, 0.689, 0.543

### COC[C@@](N)(C#N)c1ccc([N+](=O)[O-])cc1, C10H11N3O3

27
COC[C@@](N)(C#N)c1ccc([N+](=O)[O-])cc1
C 0.0776 2.7857 3.1083
O -0.5406 2.4746 1.8763
C -0.0225 1.2993 1.3155
C -0.7259 1.0679 -0.0243
N -2.1536 0.9748 0.2380
C -0.4014 2.2033 -0.9229
N -0.1763 3.0810 -1.6419
C -0.1986 -0.2321 -0.6179
C -0.7568 -1.4392 -0.1963
C -0.2556 -2.6455 -0.6642
C 0.8082 -2.6217 -1.5520
N 1.3440 -3.8963 -2.0492
O 0.8181 -4.9243 -1.6493
O 2.2827 -3.8490 -2.8295
C 1.3817 -1.4397 -1.9889
C 0.8692 -0.2394 -1.5139
H -0.3784 3.7002 3.4731
H 1.1507 2.9435 2.9752
H -0.0777 1.9852 3.8365
H -0.2257 0.4333 1.9550
H 1.0582 1.3791 1.1541
H -2.4423 1.7944 0.7580
H -2.6722 0.9535 -0.6307
H -1.5909 -1.4232 0.4890
H -0.6722 -3.5909 -0.3553
H 2.2035 -1.4669 -2.6864
H 1.2968 0.6926 -1.8567

Harmonic vibrations (cm^-1): 25, 49, 55, 66, 108, 119, 132, 176, 201, 233, 248, 258, 313, 332, 373, 381, 419, 428, 447, 508, 530, 534, 604, 638, 701, 712, 747, 771, 858, 861, 881, 890, 924, 985, 995, 1008, 1023, 1035, 1113, 1123, 1135, 1163, 1172, 1196, 1200, 1236, 1258, 1286, 1326, 1338, 1346, 1387, 1415, 1438, 1481, 1502, 1506, 1520, 1532, 1588, 1646, 1654, 1658, 2280, 2997, 3008, 3048, 3070, 3154, 3196, 3215, 3236, 3236, 3502, 3591
Zero-point energy: 5.661 eV
Entropy at 298.15 K (vibrations below 60 cm^-1 counted as 60): 520.9 J/(mol K)
Rotational constants (GHz): 1.206, 0.246, 0.232